## Enthalpies of homolysis, computed (gas phase, 298.15 K, ±0.6 kcal/mol)

### C[Si](C)(C)CC=C=CO

bond,radicals formed,enthalpy of homolysis (kcal/mol)
C-C,[CH2][Si](C)(C)C + [CH]=C=CO,75.5
C-Si,C[Si](C)C + [CH2]C=C=CO,78.4
C-O,[CH]=C=CC[Si](C)(C)C + [OH],82.8
C-H,C[Si](C)(C)C[C]=C=CO + [H],83.3
O-H,C[Si](C)(C)CC=C=C[O] + [H],83.8
C-H,C[Si](C)(C)[CH]C=C=CO + [H],86.7
C-Si,[CH3] + C[Si](C)CC=C=CO,92.5
C-H,C[Si](C)(C)CC=C=[C]O + [H],95.9
C-H,[CH2][Si](C)(C)CC=C=CO + [H],101.2

### C[Si](C)(C)CC=C=Cc1cccs1

bond,radicals formed,enthalpy of homolysis (kcal/mol)
C-C,[CH2][Si](C)(C)C + [CH]=C=Cc1cccs1,70.6
C-H,C[Si](C)(C)C[C]=C=Cc1cccs1 + [H],77.3
C-Si,C[Si](C)C + [CH2]C=C=Cc1cccs1,79.3
C-H,C[Si](C)(C)CC=C=[C]c1cccs1 + [H],83.9
C-H,C[Si](C)(C)[CH]C=C=Cc1cccs1 + [H],86.3
C-Si,[CH3] + C[Si](C)CC=C=Cc1cccs1,92.6
C-C,[CH]=C=CC[Si](C)(C)C + [c]1cccs1,99.1
C-H,[CH2][Si](C)(C)CC=C=Cc1cccs1 + [H],101.2
C-H,C[Si](C)(C)CC=C=Cc1c[c]cs1 + [H],115.2
C-H,C[Si](C)(C)CC=C=Cc1[c]ccs1 + [H],115.6
C-H,C[Si](C)(C)CC=C=Cc1cc[c]s1 + [H],117.5

### Cc1ccc(C=C=CCC=O)cc1

bond,radicals formed,enthalpy of homolysis (kcal/mol)
C-C,[CH]=C=Cc1ccc(C)cc1 + [CH2]C=O,65.9
C-C,[CH2]C=C=Cc1ccc(C)cc1 + [CH]=O,70.5
C-H,Cc1ccc(C=C=C[CH]C=O)cc1 + [H],80.5
C-H,Cc1ccc(C=C=[C]CC=O)cc1 + [H],82.5
C-H,Cc1ccc([C]=C=CCC=O)cc1 + [H],85.9
C-H,[CH2]c1ccc(C=C=CCC=O)cc1 + [H],88.2
C-H,Cc1ccc(C=C=CC[C]=O)cc1 + [H],89.0
C-C,Cc1cc[c]cc1 + [CH]=C=CCC=O,95.6
C-C,[CH3] + O=CCC=C=Cc1cc[c]cc1,103.5
C-H,Cc1[c]cc(C=C=CCC=O)cc1 + [H],112.4
C-H,Cc1c[c]c(C=C=CCC=O)cc1 + [H],112.8

### Cc1ccc(C=C=CCc2ccco2)cc1

bond,radicals formed,enthalpy of homolysis (kcal/mol)
C-C,[CH]=C=Cc1ccc(C)cc1 + [CH2]c1ccco1,57.8
C-H,Cc1ccc(C=C=C[CH]c2ccco2)cc1 + [H],76.6
C-H,Cc1ccc(C=C=[C]Cc2ccco2)cc1 + [H],82.2
C-H,Cc1ccc([C]=C=CCc2ccco2)cc1 + [H],85.6
C-H,[CH2]c1ccc(C=C=CCc2ccco2)cc1 + [H],88.1
C-C,Cc1cc[c]cc1 + [CH]=C=CCc1ccco1,96.3
C-C,[CH2]C=C=Cc1ccc(C)cc1 + [c]1ccco1,99.3
C-C,[CH3] + C(=CCc1ccco1)=Cc1cc[c]cc1,103.1
C-H,Cc1[c]cc(C=C=CCc2ccco2)cc1 + [H],112.3
C-H,Cc1c[c]c(C=C=CCc2ccco2)cc1 + [H],112.8
C-H,Cc1ccc(C=C=CCc2c[c]co2)cc1 + [H],119.7
C-H,Cc1ccc(C=C=CCc2cc[c]o2)cc1 + [H],119.8
C-H,Cc1ccc(C=C=CCc2[c]cco2)cc1 + [H],120.1

### Cc1ccc(CC=C=COC(F)(F)F)cc1

bond,radicals formed,enthalpy of homolysis (kcal/mol)
C-C,[CH2]c1ccc(C)cc1 + [CH]=C=COC(F)(F)F,66.7
C-H,Cc1ccc([CH]C=C=COC(F)(F)F)cc1 + [H],79.0
C-O,Cc1ccc(CC=C=C[O])cc1 + F[C](F)F,79.6
C-O,[CH]=C=CCc1ccc(C)cc1 + [O]C(F)(F)F,84.4
C-H,Cc1ccc(C[C]=C=COC(F)(F)F)cc1 + [H],87.4
C-H,[CH2]c1ccc(CC=C=COC(F)(F)F)cc1 + [H],89.4
C-C,Cc1cc[c]cc1 + [CH2]C=C=COC(F)(F)F,90.0
C-H,Cc1ccc(CC=C=[C]OC(F)(F)F)cc1 + [H],100.9
C-C,[CH3] + FC(F)(F)OC=C=CCc1cc[c]cc1,103.4
C-H,Cc1c[c]c(CC=C=COC(F)(F)F)cc1 + [H],112.4
C-H,Cc1[c]cc(CC=C=COC(F)(F)F)cc1 + [H],112.5
C-F,Cc1ccc(CC=C=CO[C](F)F)cc1 + [F],127.3

### Clc1ccc(C=C=CCC2CC2)cc1

bond,radicals formed,enthalpy of homolysis (kcal/mol)
C-C,[CH]=C=Cc1ccc(Cl)cc1 + [CH2]C1CC1,71.3
C-H,Clc1ccc(C=C=[C]CC2CC2)cc1 + [H],82.1
C-H,Clc1ccc(C=C=C[CH]C2CC2)cc1 + [H],84.9
C-H,Clc1ccc([C]=C=CCC2CC2)cc1 + [H],86.6
C-C,[CH2]C=C=Cc1ccc(Cl)cc1 + [CH]1CC1,86.7
C-C,Clc1cc[c]cc1 + [CH]=C=CCC1CC1,96.9
C-Cl,[Cl] + C(=CCC1CC1)=Cc1cc[c]cc1,97.3
C-H,Clc1ccc(C=C=CC[C]2CC2)cc1 + [H],106.9
C-H,Clc1ccc(C=C=CCC2[CH]C2)cc1 + [H],108.8
C-H,Clc1c[c]c(C=C=CCC2CC2)cc1 + [H],113.1
C-H,Clc1[c]cc(C=C=CCC2CC2)cc1 + [H],114.3